Electron affinities of radicals, calculated (isolated molecules, 298.15 K, from a machine-learned potential, ±0.5 kcal/mol):

radical	anion	electron affinity (kcal/mol)
C=C([CH]C#N)C1CO1	C=C([CH-]C#N)C1CO1	43.8
[CH2]S(=O)(=O)C(=C)C1CO1	C=C(C1CO1)S([CH2-])(=O)=O	58.2